Geometry and vibrations, computed (gas phase, Å, at the energy minimum)

O=C(N[C@H]1CCCCN1)[C@H]1C[C@H](C(F)F)CN1, C11H19F2N3O

Vibrational wavenumbers, cm⁻¹: 18, 27, 39, 62, 74, 95, 137, 171, 185, 228, 237, 262, 319, 354, 373, 388, 417, 447, 475, 491, 510, 534, 557, 575, 673, 692, 730, 788, 802, 838, 845, 880, 884, 899, 900, 923, 930, 985, 993, 1002, 1043, 1067, 1068, 1076, 1083, 1086, 1118, 1130, 1138, 1155, 1160, 1173, 1194, 1216, 1223, 1237, 1254, 1291, 1293, 1311, 1312, 1316, 1338, 1344, 1368, 1370, 1377, 1388, 1389, 1392, 1399, 1427, 1451, 1469, 1481, 1491, 1500, 1502, 1508, 1510, 1512, 1552, 1730, 2934, 3017, 3020, 3040, 3043, 3049, 3068, 3080, 3081, 3084, 3087, 3090, 3092, 3103, 3130, 3136, 3460, 3539, 3609
Zero-point energy: 819 kJ/mol
Entropy at 298.15 K (vibrations below 60 cm^-1 counted as 60): 536.3 J/(mol K)
Rotational constants (GHz): 1.171, 0.185, 0.176

36
O=C(N[C@H]1CCCCN1)[C@H]1C[C@H](C(F)F)CN1
O 0.507 -2.207 -0.625
C 0.443 -1.214 0.086
N -0.673 -0.847 0.750
C -1.918 -1.616 0.635
C -2.955 -1.008 1.568
C -3.429 0.354 1.064
C -3.894 0.253 -0.385
C -2.805 -0.364 -1.247
N -2.445 -1.671 -0.711
C 1.635 -0.302 0.297
C 2.632 -0.289 -0.868
C 3.278 1.110 -0.781
C 4.748 1.044 -0.489
F 5.423 0.495 -1.533
F 5.248 2.299 -0.312
C 2.506 1.821 0.356
N 1.246 1.096 0.528
H -0.631 0.004 1.286
H -1.690 -2.640 0.928
H -3.800 -1.695 1.604
H -2.544 -0.934 2.576
H -4.231 0.725 1.702
H -2.617 1.086 1.131
H -4.163 1.238 -0.770
H -4.781 -0.381 -0.439
H -1.945 0.323 -1.288
H -3.157 -0.504 -2.268
H -1.761 -2.127 -1.300
H 2.142 -0.643 1.206
H 3.360 -1.095 -0.801
H 2.100 -0.421 -1.808
H 3.166 1.652 -1.720
H 4.987 0.463 0.404
H 2.327 2.874 0.158
H 3.068 1.750 1.290
H 0.621 1.369 -0.226

O=C(N[C@H]1CCCCN1)[C@H]1C[C@@H](C(F)F)CN1, C11H19F2N3O

Vibrational wavenumbers, cm⁻¹: 17, 28, 41, 69, 76, 87, 130, 188, 206, 235, 253, 260, 295, 348, 372, 407, 433, 456, 496, 524, 528, 536, 620, 637, 662, 683, 702, 811, 816, 823, 832, 853, 864, 880, 903, 945, 946, 965, 988, 1003, 1022, 1036, 1069, 1075, 1081, 1095, 1117, 1129, 1153, 1157, 1172, 1174, 1183, 1209, 1232, 1244, 1252, 1263, 1294, 1302, 1312, 1323, 1336, 1349, 1365, 1370, 1374, 1386, 1389, 1403, 1414, 1423, 1424, 1466, 1480, 1489, 1498, 1502, 1504, 1513, 1514, 1554, 1742, 2942, 2989, 3024, 3030, 3040, 3066, 3070, 3080, 3082, 3086, 3089, 3090, 3094, 3101, 3129, 3134, 3508, 3533, 3579
Zero-point energy: 819 kJ/mol
Entropy at 298.15 K (vibrations below 60 cm^-1 counted as 60): 531.6 J/(mol K)
Rotational constants (GHz): 0.802, 0.277, 0.243

36
O=C(N[C@H]1CCCCN1)[C@H]1C[C@@H](C(F)F)CN1
O -0.929 1.027 -1.819
C -1.274 0.496 -0.775
N -0.715 0.749 0.426
C 0.485 1.536 0.544
C 0.622 2.095 1.948
C 1.923 2.881 2.084
C 3.113 2.033 1.648
C 2.877 1.481 0.252
N 1.643 0.700 0.242
C -2.437 -0.499 -0.740
C -2.378 -1.451 -1.944
C -1.660 -2.705 -1.405
C -0.326 -2.930 -2.066
F 0.505 -1.873 -1.845
F 0.281 -4.024 -1.525
C -1.517 -2.463 0.117
N -2.393 -1.335 0.461
H -1.003 0.146 1.182
H 0.390 2.361 -0.174
H 0.623 1.258 2.651
H -0.240 2.725 2.170
H 2.049 3.224 3.111
H 1.869 3.773 1.454
H 4.029 2.625 1.664
H 3.243 1.196 2.337
H 3.696 0.829 -0.049
H 2.837 2.319 -0.462
H 1.502 0.293 -0.676
H -3.347 0.101 -0.741
H -1.858 -0.984 -2.778
H -3.386 -1.704 -2.266
H -2.252 -3.599 -1.599
H -0.387 -3.079 -3.143
H -1.773 -3.335 0.711
H -0.487 -2.190 0.349
H -3.324 -1.678 0.657

O=C(N[C@H]1CCCCN1)[C@@H]1C[C@H](C(F)F)CN1, C11H19F2N3O

Vibrational wavenumbers, cm⁻¹: 6, 15, 41, 52, 60, 85, 131, 191, 200, 235, 244, 272, 278, 350, 367, 392, 436, 456, 486, 516, 527, 541, 569, 614, 673, 698, 729, 782, 813, 832, 836, 852, 873, 882, 908, 946, 950, 962, 983, 1014, 1022, 1042, 1061, 1075, 1091, 1096, 1134, 1137, 1148, 1162, 1173, 1176, 1187, 1193, 1237, 1245, 1249, 1285, 1294, 1304, 1305, 1312, 1347, 1355, 1359, 1369, 1372, 1388, 1389, 1390, 1419, 1430, 1430, 1464, 1479, 1489, 1494, 1500, 1507, 1513, 1517, 1552, 1738, 2948, 2995, 3026, 3035, 3040, 3045, 3057, 3083, 3084, 3084, 3087, 3092, 3094, 3097, 3118, 3145, 3512, 3530, 3578
Zero-point energy: 819 kJ/mol
Entropy at 298.15 K (vibrations below 60 cm^-1 counted as 60): 537.2 J/(mol K)
Rotational constants (GHz): 0.954, 0.210, 0.197

36
O=C(N[C@H]1CCCCN1)[C@@H]1C[C@H](C(F)F)CN1
O 0.049 -1.040 -2.055
C 0.715 -0.604 -1.129
N 0.532 0.603 -0.559
C -0.541 1.491 -0.935
C -1.788 1.262 -0.093
C -2.867 2.281 -0.442
C -2.314 3.695 -0.312
C -1.058 3.843 -1.154
N -0.063 2.853 -0.740
C 1.877 -1.414 -0.552
C 1.460 -2.890 -0.332
C 1.622 -3.111 1.180
C 0.552 -3.977 1.786
F -0.682 -3.455 1.553
F 0.571 -5.215 1.221
C 1.642 -1.687 1.747
N 2.329 -0.877 0.740
H 1.100 0.819 0.247
H -0.779 1.270 -1.983
H -2.136 0.242 -0.260
H -1.507 1.360 0.959
H -3.739 2.145 0.198
H -3.198 2.116 -1.471
H -2.063 3.898 0.731
H -3.054 4.431 -0.627
H -1.325 3.730 -2.215
H -0.622 4.833 -1.025
H 0.781 2.973 -1.286
H 2.682 -1.331 -1.282
H 2.081 -3.574 -0.904
H 0.432 -3.036 -0.654
H 2.576 -3.595 1.396
H 0.653 -4.105 2.864
H 0.619 -1.319 1.849
H 2.135 -1.601 2.713
H 3.327 -1.016 0.827

O=C(N[C@H]1CCCCN1)[C@@H]1C[C@@H](C(F)F)CN1, C11H19F2N3O

Vibrational wavenumbers, cm⁻¹: 24, 31, 54, 61, 90, 108, 128, 165, 208, 218, 242, 260, 271, 341, 376, 407, 428, 461, 470, 493, 519, 538, 559, 611, 656, 696, 715, 796, 825, 831, 834, 867, 886, 904, 912, 940, 964, 976, 985, 1004, 1014, 1022, 1068, 1072, 1089, 1092, 1118, 1134, 1140, 1152, 1169, 1174, 1194, 1208, 1231, 1244, 1272, 1288, 1294, 1306, 1316, 1339, 1343, 1349, 1370, 1370, 1380, 1388, 1389, 1394, 1407, 1412, 1423, 1476, 1481, 1491, 1496, 1500, 1504, 1510, 1511, 1566, 1733, 3015, 3017, 3027, 3029, 3038, 3044, 3072, 3077, 3077, 3082, 3083, 3092, 3100, 3102, 3127, 3138, 3462, 3491, 3612
Zero-point energy: 819 kJ/mol
Entropy at 298.15 K (vibrations below 60 cm^-1 counted as 60): 533.8 J/(mol K)
Rotational constants (GHz): 1.599, 0.166, 0.164

36
O=C(N[C@H]1CCCCN1)[C@@H]1C[C@@H](C(F)F)CN1
O 0.292 1.363 0.431
C 0.321 0.290 -0.155
N 0.104 -0.904 0.439
C -0.305 -1.035 1.826
C 0.824 -0.666 2.787
C 0.348 -0.823 4.228
C -0.930 -0.025 4.462
C -1.988 -0.415 3.434
N -1.535 -0.284 2.050
C 0.630 0.197 -1.637
C 0.301 1.466 -2.423
C 0.138 0.950 -3.867
C 1.277 1.384 -4.748
F 1.157 0.822 -5.983
F 2.467 0.954 -4.238
C 0.068 -0.595 -3.726
N -0.108 -0.887 -2.298
H 0.032 -1.697 -0.177
H -0.549 -2.091 1.974
H 1.687 -1.304 2.591
H 1.118 0.367 2.593
H 0.148 -1.881 4.430
H 1.131 -0.513 4.920
H -0.716 1.043 4.366
H -1.310 -0.192 5.471
H -2.276 -1.459 3.590
H -2.888 0.187 3.552
H -1.328 0.691 1.854
H 1.696 -0.026 -1.740
H -0.630 1.889 -2.049
H 1.071 2.229 -2.325
H -0.772 1.342 -4.320
H 1.347 2.463 -4.877
H 1.006 -1.039 -4.056
H -0.737 -1.037 -4.306
H -1.091 -0.764 -2.072

COC(=O)[C@H]1CCCC[C@@H]1CO, C9H16O3

Vibrational wavenumbers, cm⁻¹: 44, 86, 117, 139, 141, 163, 213, 238, 262, 307, 327, 352, 368, 428, 488, 513, 550, 642, 718, 768, 802, 842, 858, 885, 905, 922, 972, 997, 1006, 1071, 1074, 1082, 1116, 1129, 1147, 1157, 1186, 1220, 1225, 1260, 1266, 1271, 1317, 1329, 1332, 1344, 1371, 1378, 1385, 1390, 1405, 1414, 1436, 1480, 1492, 1493, 1497, 1498, 1507, 1509, 1512, 1762, 3000, 3018, 3023, 3025, 3029, 3040, 3058, 3068, 3074, 3078, 3082, 3085, 3091, 3151, 3182, 3770
Zero-point energy: 651 kJ/mol
Entropy at 298.15 K (vibrations below 60 cm^-1 counted as 60): 451.4 J/(mol K)
Rotational constants (GHz): 1.260, 0.746, 0.540

28
COC(=O)[C@H]1CCCC[C@@H]1CO
C 3.483 -1.197 0.635
O 2.335 -0.592 0.027
C 1.451 -0.080 0.890
O 1.611 -0.117 2.091
C 0.228 0.490 0.224
C 0.493 1.142 -1.130
C -0.788 1.771 -1.666
C -1.904 0.738 -1.768
C -2.138 0.042 -0.432
C -0.861 -0.595 0.109
C -1.104 -1.313 1.437
O -1.298 -0.423 2.521
H 4.028 -0.463 1.222
H 3.178 -2.015 1.283
H 4.088 -1.561 -0.186
H -0.148 1.246 0.917
H 1.278 1.894 -1.035
H 0.857 0.387 -1.830
H -1.101 2.576 -0.995
H -0.600 2.225 -2.640
H -2.825 1.209 -2.114
H -1.629 -0.011 -2.517
H -2.507 0.759 0.306
H -2.904 -0.729 -0.538
H -0.514 -1.347 -0.611
H -0.277 -1.996 1.652
H -2.011 -1.911 1.356
H -0.422 -0.128 2.791

O=C(O)CCSc1ncnc2c1NCC2, C9H11N3O2S

Vibrational wavenumbers, cm⁻¹: 23, 42, 50, 73, 120, 140, 162, 186, 237, 296, 306, 333, 418, 474, 495, 521, 536, 543, 577, 610, 619, 638, 658, 704, 744, 785, 798, 856, 895, 930, 946, 948, 957, 968, 1052, 1066, 1080, 1154, 1165, 1193, 1202, 1220, 1244, 1247, 1251, 1290, 1318, 1330, 1335, 1347, 1399, 1428, 1443, 1458, 1468, 1472, 1482, 1529, 1604, 1622, 1817, 3020, 3048, 3054, 3089, 3122, 3126, 3133, 3154, 3197, 3572, 3769
Zero-point energy: 533 kJ/mol
Entropy at 298.15 K (vibrations below 60 cm^-1 counted as 60): 492.0 J/(mol K)
Rotational constants (GHz): 1.138, 0.289, 0.261

26
O=C(O)CCSc1ncnc2c1NCC2
O 3.790 -0.431 -2.264
C 3.598 -1.066 -1.261
O 4.500 -1.145 -0.264
C 2.373 -1.887 -0.965
C 1.217 -1.539 -1.881
S 0.561 0.118 -1.583
C -0.438 -0.172 -0.174
N -0.488 -1.372 0.413
C -1.268 -1.507 1.487
N -2.025 -0.567 2.062
C -1.974 0.612 1.457
C -1.198 0.875 0.337
N -1.291 2.207 -0.052
C -2.515 2.738 0.588
C -2.669 1.884 1.857
H 5.260 -0.618 -0.544
H 2.653 -2.935 -1.099
H 2.096 -1.771 0.080
H 0.403 -2.246 -1.754
H 1.538 -1.527 -2.920
H -1.288 -2.489 1.939
H -1.205 2.383 -1.042
H -3.381 2.596 -0.064
H -2.403 3.798 0.799
H -3.705 1.730 2.146
H -2.141 2.332 2.701